Bond dissociation enthalpies of FC(F)(F)c1ccc2ccc(Cl)nc2c1 (computed, gas phase, 298.15 K, ±0.6 kcal/mol):

bond,radicals formed,bond dissociation enthalpy (kcal/mol)
C-F,[F] + F[C](F)c1ccc2ccc(Cl)nc2c1,117.7
C-H,FC(F)(F)c1[c]c2nc(Cl)ccc2cc1 + [H],116.9
C-H,FC(F)(F)c1ccc2c[c]c(Cl)nc2c1 + [H],114.8
C-H,FC(F)(F)c1[c]cc2ccc(Cl)nc2c1 + [H],114.7
C-H,FC(F)(F)c1c[c]c2ccc(Cl)nc2c1 + [H],113.6
C-H,FC(F)(F)c1ccc2[c]cc(Cl)nc2c1 + [H],113.3
C-C,F[C](F)F + Clc1ccc2cc[c]cc2n1,110.0
C-Cl,FC(F)(F)c1ccc2cc[c]nc2c1 + [Cl],92.4